Computed positions (Å) and forces (eV/Å, ±0.009), one bond to hydrogen stretched or pressed. Atoms in the order of the SMILES, hydrogens last

molecule                     bond     relaxed length (Å)  length (Å)  force on H, away from its neighbour (eV/Å)  energy above the relaxed shape (eV)
CC(=O)Cc1cccc(Cc2ccncc2)c1   C8–H25   1.083               0.996       3.863                                       0.153
O=C(O)CC(=O)Cc1cccs1         C11–H20  1.077               0.991       3.943                                       0.154
N#Cc1ccc(/C=C\C=C/C2CC2)cc1  C8–H19   1.082               1.299       -4.131                                      0.545
COC(=S)CC(C)=O               C1–H11   1.087               1.306       -4.005                                      0.535
COC=C=CCc1ccccc1             C5–H17   1.087               1.304       -3.958                                      0.531
CC(=O)CC/C(CCO)=N/O          C1–H14   1.089               1.001       3.762                                       0.151
O=C(O)NC(=O)NC1CC1           C9–H16   1.078               0.992       3.942                                       0.157

**CC(=O)Cc1cccc(Cc2ccncc2)c1**

atom  x (Å)   y (Å)   z (Å)   Fx (eV/Å)  Fy (eV/Å)  Fz (eV/Å)
C1    -2.875  -1.313  -0.217  -0.002     0.020      -0.008
C2    -3.437  0.061   0.036   0.032      -0.008     0.025
O3    -4.403  0.488   -0.555  -0.017     0.004      -0.017
C4    -2.710  0.912   1.068   -0.016     0.028      0.005
C5    -1.445  1.473   0.467   -0.011     -0.002     0.005
C6    -1.513  2.543   -0.428  -0.035     0.036      -0.018
C7    -0.357  3.033   -1.017  -0.029     -0.042     0.041
C8    0.877   2.453   -0.730  -3.088     -1.293     1.587
C9    0.962   1.383   0.153   -0.064     -0.033     0.031
C10   2.281   0.718   0.461   -0.021     -0.007     -0.002
C11   2.273   -0.755  0.135   0.007      0.010      0.013
C12   2.684   -1.710  1.058   -0.010     0.006      -0.015
C13   2.649   -3.056  0.708   0.000      -0.016     -0.023
N14   2.239   -3.504  -0.479  0.010      0.013      0.023
C15   1.847   -2.580  -1.363  -0.001     -0.006     -0.012
C16   1.842   -1.216  -1.108  0.004      -0.003     0.013
C17   -0.208  0.905   0.746   -0.006     -0.037     0.034
H18   -1.805  -1.254  -0.419  -0.001     0.004      0.003
H19   -3.001  -1.923  0.678   -0.001     -0.008     0.005
H20   -3.390  -1.778  -1.051  -0.004     -0.007     -0.011
H21   -2.464  0.302   1.938   -0.003     0.000      -0.001
H22   -3.383  1.713   1.368   0.022      -0.027     -0.010
H23   -2.475  2.983   -0.662  0.011      -0.014     0.011
H24   -0.414  3.865   -1.705  0.004      -0.008     0.000
H25   1.704   2.805   -1.159  3.207      1.364      -1.666
H26   3.072   1.209   -0.106  0.018      0.006      -0.016
H27   2.524   0.844   1.518   0.003      0.005      0.003
H28   3.026   -1.416  2.041   0.002      0.006      0.010
H29   2.963   -3.810  1.419   -0.002     -0.001     -0.001
H30   1.519   -2.954  -2.324  -0.002     0.004      0.000
H31   1.497   -0.523  -1.863  -0.003     -0.004     -0.004
H32   -0.150  0.065   1.430   -0.002     0.011      -0.003

**O=C(O)CC(=O)Cc1cccs1**

atom  x (Å)   y (Å)   z (Å)   Fx (eV/Å)  Fy (eV/Å)  Fz (eV/Å)
O1    1.976   -0.646  -1.413  -0.004     -0.011     0.035
C2    1.874   -1.062  -0.288  0.006      0.001      -0.039
O3    2.009   -2.363  0.024   -0.002     0.007      -0.007
C4    1.602   -0.240  0.941   -0.007     -0.010     0.012
C5    1.453   1.242   0.655   0.001      0.032      -0.004
O6    2.185   2.045   1.184   -0.008     -0.011     -0.003
C7    0.355   1.684   -0.300  0.002      -0.019     0.007
C8    -0.909  0.896   -0.175  -0.017     0.003      0.019
C9    -1.367  -0.103  -0.988  -0.004     -0.014     -0.018
C10   -2.581  -0.686  -0.525  0.075      0.071      0.006
C11   -3.020  -0.119  0.636   3.158      0.814      -2.012
S12   -1.966  1.123   1.167   0.042      0.000      -0.043
H13   2.197   -2.825  -0.803  -0.003     0.004      0.006
H14   0.689   -0.625  1.399   0.008      0.004      -0.001
H15   2.417   -0.379  1.649   0.004      -0.004     -0.002
H16   0.747   1.547   -1.308  0.009      0.000      -0.006
H17   0.198   2.748   -0.135  -0.001     0.008      0.001
H18   -0.845  -0.406  -1.883  0.004      -0.001     -0.004
H19   -3.105  -1.479  -1.034  -0.011     -0.016     -0.006
H20   -3.838  -0.335  1.153   -3.252     -0.857     2.059

**N#Cc1ccc(/C=C\C=C/C2CC2)cc1**

atom  x (Å)   y (Å)   z (Å)   Fx (eV/Å)  Fy (eV/Å)  Fz (eV/Å)
N1    4.667   4.903   -0.558  0.005      0.007      -0.003
C2    3.861   4.156   -0.188  -0.017     -0.014     0.004
C3    2.866   3.231   0.268   0.014      0.028      -0.030
C4    2.943   2.703   1.558   -0.004     -0.017     0.024
C5    1.977   1.811   1.992   -0.008     -0.017     0.044
C6    0.928   1.414   1.154   -0.008     -0.017     -0.055
C7    -0.069  0.465   1.665   -0.166     -0.124     0.215
C8    -0.682  -0.524  0.984   -2.409     -1.961     1.848
C9    -0.419  -0.927  -0.384  -0.190     -0.156     0.103
C10   -1.129  -1.845  -1.067  -0.033     -0.014     0.000
C11   -2.319  -2.572  -0.608  0.005      -0.016     0.003
C12   -3.366  -2.948  -1.632  0.012      -0.015     0.022
C13   -2.488  -4.009  -1.050  0.015      0.012      -0.039
C14   0.850   1.973   -0.126  0.041      0.027      -0.012
C15   1.810   2.871   -0.570  -0.034     -0.023     0.011
H16   3.755   2.994   2.208   0.004      0.002      0.002
H17   2.037   1.404   2.993   -0.001     0.010      -0.032
H18   -0.303  0.566   2.719   0.020      0.009      -0.030
H19   -1.548  -1.230  1.646   2.776      2.252      -2.072
H20   0.436   -0.485  -0.879  0.004      0.016      0.057
H21   -0.801  -2.089  -2.073  0.008      0.003      -0.008
H22   -2.693  -2.335  0.376   -0.005     -0.002     -0.031
H23   -3.184  -2.644  -2.651  0.005      0.006      -0.028
H24   -4.398  -2.912  -1.321  -0.012     0.005      0.001
H25   -2.919  -4.699  -0.342  -0.005     -0.002     0.009
H26   -1.711  -4.420  -1.677  -0.009     -0.002     0.008
H27   0.018   1.724   -0.768  -0.008     0.001      -0.004
H28   1.741   3.302   -1.558  0.003      0.003      -0.005

**COC(=S)CC(C)=O**

atom  x (Å)   y (Å)   z (Å)   Fx (eV/Å)  Fy (eV/Å)  Fz (eV/Å)
C1    -2.548  0.470   -1.475  -1.524     -2.197     2.138
O2    -1.211  0.647   -1.002  -0.359     -0.044     -0.022
C3    -0.429  -0.422  -0.955  0.076      -0.122     -0.017
S4    -0.817  -1.920  -1.462  0.016      0.028      0.007
C5    0.880   -0.069  -0.317  -0.010     0.029      0.015
C6    0.785   -0.100  1.206   0.068      -0.006     -0.011
C7    2.101   0.017   1.930   -0.036     -0.006     0.020
O8    -0.268  -0.217  1.782   -0.046     -0.001     0.019
H9    -3.002  1.454   -1.425  -0.060     -0.099     0.131
H10   -2.538  0.093   -2.495  -0.068     -0.163     0.128
H11   -3.177  -0.379  -0.708  1.918      2.590      -2.377
H12   1.177   0.942   -0.605  -0.001     -0.015     -0.004
H13   1.654   -0.761  -0.640  0.002      -0.007     -0.004
H14   2.673   0.863   1.553   0.013      0.021      -0.011
H15   1.925   0.125   2.996   0.006      -0.001     -0.013
H16   2.690   -0.882  1.746   0.005      -0.008     0.001

**COC=C=CCc1ccccc1**

atom  x (Å)   y (Å)   z (Å)   Fx (eV/Å)  Fy (eV/Å)  Fz (eV/Å)
C1    1.963   -2.024  1.599   0.000      0.014      0.006
O2    1.366   -2.255  2.864   -0.039     0.027      0.012
C3    0.387   -1.366  3.190   0.042      -0.027     0.005
C4    -0.021  -0.359  2.451   0.048      0.304      -0.084
C5    -0.452  0.635   1.717   1.551      3.037      0.378
C6    -1.549  0.513   0.686   0.077      0.244      0.013
C7    -0.995  0.700   -0.703  0.005      0.008      -0.044
C8    -0.833  1.977   -1.240  -0.024     -0.004     0.040
C9    -0.268  2.154   -2.498  0.014      0.001      -0.034
C10   0.141   1.050   -3.239  -0.016     -0.034     0.043
C11   -0.021  -0.228  -2.714  0.009      0.016      -0.026
C12   -0.583  -0.400  -1.454  -0.011     0.023      0.021
H13   2.710   -2.799  1.469   0.012      -0.006     -0.002
H14   2.431   -1.039  1.567   -0.006     -0.009     -0.001
H15   1.217   -2.083  0.805   -0.004     0.004      -0.011
H16   -0.036  -1.579  4.160   -0.008     -0.008     0.013
H17   0.113   1.806   1.822   -1.715     -3.552     -0.332
H18   -2.015  -0.466  0.778   0.030      -0.012     0.026
H19   -2.312  1.269   0.881   0.017      -0.016     -0.006
H20   -1.156  2.839   -0.669  0.008      -0.009     -0.005
H21   -0.151  3.150   -2.901  -0.005     -0.005     0.007
H22   0.578   1.184   -4.218  0.008      0.008      -0.022
H23   0.288   -1.091  -3.287  0.000      0.001      -0.001
H24   -0.709  -1.396  -1.050  0.006      -0.005     0.003

**CC(=O)CC/C(CCO)=N/O**

atom  x (Å)   y (Å)   z (Å)   Fx (eV/Å)  Fy (eV/Å)  Fz (eV/Å)
C1    2.269   2.032   -1.190  -3.226     -0.255     -1.460
C2    1.606   0.745   -0.790  -0.080     0.029      -0.070
O3    1.008   0.064   -1.600  -0.007     -0.025     0.011
C4    1.724   0.349   0.664   -0.016     -0.006     0.002
C5    0.717   -0.715  1.058   0.003      0.009      -0.009
C6    -0.712  -0.261  0.933   0.007      -0.027     0.015
C7    -1.782  -1.296  0.773   0.024      -0.028     0.009
C8    -2.058  -1.555  -0.711  -0.028     0.005      -0.012
O9    -0.943  -2.101  -1.385  0.004      -0.010     -0.006
N10   -0.915  1.001   0.915   0.004      0.027      -0.001
O11   -2.284  1.306   0.782   -0.009     -0.032     -0.004
H12   2.322   2.106   -2.272  -0.065     0.000      0.019
H13   1.672   2.856   -0.797  -0.063     -0.013     -0.031
H14   3.182   2.104   -0.786  3.432      0.271      1.516
H15   1.624   1.245   1.276   0.002      -0.006     -0.002
H16   2.744   -0.020  0.808   0.015      -0.007     0.010
H17   0.841   -1.598  0.431   -0.006     0.008      0.012
H18   0.891   -1.037  2.088   0.003      0.000      -0.006
H19   -2.700  -0.961  1.253   -0.006     0.002      0.006
H20   -1.455  -2.228  1.236   -0.007     0.022      -0.006
H21   -2.862  -2.285  -0.798  0.007      0.001      0.003
H22   -2.389  -0.627  -1.182  0.002      -0.005     0.004
H23   -0.303  -1.396  -1.542  0.008      0.010      0.000
H24   -2.277  2.264   0.800   0.001      0.031      -0.002

**O=C(O)NC(=O)NC1CC1**

atom  x (Å)   y (Å)   z (Å)   Fx (eV/Å)  Fy (eV/Å)  Fz (eV/Å)
O1    -1.530  2.154   -0.040  0.008      0.013      -0.005
C2    -0.442  2.639   -0.257  -0.018     0.030      -0.003
O3    -0.263  3.934   -0.582  -0.005     -0.030     0.008
N4    0.756   1.998   -0.216  0.027      0.024      -0.007
C5    1.020   0.642   0.089   -0.029     -0.029     0.004
O6    2.172   0.266   0.105   0.030      0.007      -0.001
N7    -0.065  -0.119  0.325   -0.006     -0.007     0.018
C8    0.079   -1.487  0.706   -0.034     0.020      -0.055
C9    0.473   -2.476  -0.345  -2.252     2.877      -1.071
C10   -0.939  -2.447  0.173   -0.017     0.050      -0.034
H11   -1.142  4.327   -0.592  0.003      -0.002     0.001
H12   1.585   2.537   -0.401  -0.010     -0.007     0.000
H13   -0.963  0.342   0.361   -0.009     0.003      0.001
H14   0.456   -1.651  1.705   0.012      -0.005     0.012
H15   0.652   -2.081  -1.332  -0.045     0.047      -0.004
H16   1.063   -3.225  -0.070  2.337      -2.974     1.111
H17   -1.698  -2.042  -0.479  0.004      -0.003     0.019
H18   -1.267  -3.241  0.825   0.003      -0.011     0.006